Computed bond strengths (isolated molecules, 298.15 K, some bonds left out, machine-learned potential, ±0.02 eV):

O=[N+]([O-])CC(O)CP(=O)(O)O:

{"bond": "C-N", "radicals_formed": "O=[N+][O-] + [CH2]C(O)CP(=O)(O)O", "bond_dissociation_enthalpy_ev": 2.763}
{"bond": "C-C", "radicals_formed": "[CH2][N+](=O)[O-] + O=P(O)(O)C[CH]O", "bond_dissociation_enthalpy_ev": 3.794}
{"bond": "C-C", "radicals_formed": "O=[N+]([O-])C[CH]O + [CH2]P(=O)(O)O", "bond_dissociation_enthalpy_ev": 3.868}
{"bond": "C-H", "radicals_formed": "O=[N+]([O-])C[C](O)CP(=O)(O)O + [H] (hydrogen atom)", "bond_dissociation_enthalpy_ev": 4.078}
{"bond": "C-P", "radicals_formed": "[CH2]C(O)C[N+](=O)[O-] + O=[P](O)O", "bond_dissociation_enthalpy_ev": 4.168}
{"bond": "C-O", "radicals_formed": "O=[N+]([O-])C[CH]CP(=O)(O)O + [OH] (hydroxyl radical)", "bond_dissociation_enthalpy_ev": 4.257}
{"bond": "C-H", "radicals_formed": "O=[N+]([O-])[CH]C(O)CP(=O)(O)O + [H] (hydrogen atom)", "bond_dissociation_enthalpy_ev": 4.311}
{"bond": "C-H", "radicals_formed": "O=[N+]([O-])CC(O)[CH]P(=O)(O)O + [H] (hydrogen atom)", "bond_dissociation_enthalpy_ev": 4.357}
{"bond": "O-H", "radicals_formed": "[O]C(C[N+](=O)[O-])CP(=O)(O)O + [H] (hydrogen atom)", "bond_dissociation_enthalpy_ev": 4.895}
{"bond": "O-H", "radicals_formed": "[O]P(=O)(O)CC(O)C[N+](=O)[O-] + [H] (hydrogen atom)", "bond_dissociation_enthalpy_ev": 5.070}
{"bond": "O-P", "radicals_formed": "O=[N+]([O-])CC(O)C[P](=O)O + [OH] (hydroxyl radical)", "bond_dissociation_enthalpy_ev": 5.329}

O=[N+]([O-])CC(O)CS:

{"bond": "C-N", "radicals_formed": "O=[N+][O-] + [CH2]C(O)CS", "bond_dissociation_enthalpy_ev": 2.688}
{"bond": "C-S", "radicals_formed": "[CH2]C(O)C[N+](=O)[O-] + [SH] (sulfanyl radical)", "bond_dissociation_enthalpy_ev": 3.298}
{"bond": "C-C", "radicals_formed": "O=[N+]([O-])C[CH]O + [CH2]S", "bond_dissociation_enthalpy_ev": 3.473}
{"bond": "C-C", "radicals_formed": "[CH2][N+](=O)[O-] + O[CH]CS", "bond_dissociation_enthalpy_ev": 3.747}
{"bond": "S-H", "radicals_formed": "O=[N+]([O-])CC(O)C[S] + [H] (hydrogen atom)", "bond_dissociation_enthalpy_ev": 3.829}
{"bond": "C-H", "radicals_formed": "O=[N+]([O-])C[C](O)CS + [H] (hydrogen atom)", "bond_dissociation_enthalpy_ev": 3.997}
{"bond": "C-H", "radicals_formed": "O=[N+]([O-])CC(O)[CH]S + [H] (hydrogen atom)", "bond_dissociation_enthalpy_ev": 4.085}
{"bond": "C-O", "radicals_formed": "O=[N+]([O-])C[CH]CS + [OH] (hydroxyl radical)", "bond_dissociation_enthalpy_ev": 4.160}
{"bond": "C-H", "radicals_formed": "O=[N+]([O-])[CH]C(O)CS + [H] (hydrogen atom)", "bond_dissociation_enthalpy_ev": 4.278}
{"bond": "O-H", "radicals_formed": "[O]C(CS)C[N+](=O)[O-] + [H] (hydrogen atom)", "bond_dissociation_enthalpy_ev": 4.755}

O=[N+]([O-])CC(O)C[N+](=O)[O-]:

{"bond": "C-N", "radicals_formed": "O=[N+][O-] + [CH2]C(O)C[N+](=O)[O-]", "bond_dissociation_enthalpy_ev": 2.581}
{"bond": "C-C", "radicals_formed": "[CH2][N+](=O)[O-] + O=[N+]([O-])C[CH]O", "bond_dissociation_enthalpy_ev": 3.626}
{"bond": "C-H", "radicals_formed": "O=[N+]([O-])C[C](O)C[N+](=O)[O-] + [H] (hydrogen atom)", "bond_dissociation_enthalpy_ev": 3.940}
{"bond": "C-O", "radicals_formed": "O=[N+]([O-])C[CH]C[N+](=O)[O-] + [OH] (hydroxyl radical)", "bond_dissociation_enthalpy_ev": 4.137}
{"bond": "C-H", "radicals_formed": "O=[N+]([O-])[CH]C(O)C[N+](=O)[O-] + [H] (hydrogen atom)", "bond_dissociation_enthalpy_ev": 4.308}
{"bond": "O-H", "radicals_formed": "[O]C(C[N+](=O)[O-])C[N+](=O)[O-] + [H] (hydrogen atom)", "bond_dissociation_enthalpy_ev": 4.764}

O=[N+]([O-])NCC(O)CF:

{"bond": "N-N", "radicals_formed": "O=[N+][O-] + [NH]CC(O)CF", "bond_dissociation_enthalpy_ev": 2.171}
{"bond": "C-C", "radicals_formed": "[CH2]N[N+](=O)[O-] + O[CH]CF", "bond_dissociation_enthalpy_ev": 3.544}
{"bond": "C-C", "radicals_formed": "O=[N+]([O-])NC[CH]O + [CH2]F", "bond_dissociation_enthalpy_ev": 3.825}
{"bond": "C-N", "radicals_formed": "[NH][N+](=O)[O-] + [CH2]C(O)CF", "bond_dissociation_enthalpy_ev": 3.994}
{"bond": "C-H", "radicals_formed": "O=[N+]([O-])N[CH]C(O)CF + [H] (hydrogen atom)", "bond_dissociation_enthalpy_ev": 4.088}
{"bond": "C-H", "radicals_formed": "O=[N+]([O-])NC[C](O)CF + [H] (hydrogen atom)", "bond_dissociation_enthalpy_ev": 4.139}
{"bond": "C-O", "radicals_formed": "O=[N+]([O-])NC[CH]CF + [OH] (hydroxyl radical)", "bond_dissociation_enthalpy_ev": 4.212}
{"bond": "C-H", "radicals_formed": "O=[N+]([O-])NCC(O)[CH]F + [H] (hydrogen atom)", "bond_dissociation_enthalpy_ev": 4.404}
{"bond": "N-H", "radicals_formed": "O=[N+]([O-])[N]CC(O)CF + [H] (hydrogen atom)", "bond_dissociation_enthalpy_ev": 4.432}
{"bond": "O-H", "radicals_formed": "[O]C(CF)CN[N+](=O)[O-] + [H] (hydrogen atom)", "bond_dissociation_enthalpy_ev": 4.754}
{"bond": "C-F", "radicals_formed": "[CH2]C(O)CN[N+](=O)[O-] + [F] (fluorine atom)", "bond_dissociation_enthalpy_ev": 4.874}

O=[N+]([O-])OCC(O)CCl:

{"bond": "N-O", "radicals_formed": "O=[N+][O-] + [O]CC(O)CCl", "bond_dissociation_enthalpy_ev": 1.745}
{"bond": "C-O", "radicals_formed": "[O][N+](=O)[O-] + [CH2]C(O)CCl", "bond_dissociation_enthalpy_ev": 3.556}
{"bond": "C-C", "radicals_formed": "O=[N+]([O-])OC[CH]O + [CH2]Cl", "bond_dissociation_enthalpy_ev": 3.598}
{"bond": "C-C", "radicals_formed": "[CH2]O[N+](=O)[O-] + O[CH]CCl", "bond_dissociation_enthalpy_ev": 3.676}
{"bond": "C-Cl", "radicals_formed": "[CH2]C(O)CO[N+](=O)[O-] + [Cl] (chlorine atom)", "bond_dissociation_enthalpy_ev": 3.685}
{"bond": "C-H", "radicals_formed": "O=[N+]([O-])OC[C](O)CCl + [H] (hydrogen atom)", "bond_dissociation_enthalpy_ev": 4.052}
{"bond": "C-O", "radicals_formed": "O=[N+]([O-])OC[CH]CCl + [OH] (hydroxyl radical)", "bond_dissociation_enthalpy_ev": 4.119}
{"bond": "C-H", "radicals_formed": "O=[N+]([O-])OCC(O)[CH]Cl + [H] (hydrogen atom)", "bond_dissociation_enthalpy_ev": 4.305}
{"bond": "O-H", "radicals_formed": "[O]C(CCl)CO[N+](=O)[O-] + [H] (hydrogen atom)", "bond_dissociation_enthalpy_ev": 4.735}

O=[N+]([O-])OCC(O)Cc1ccccc1:

{"bond": "N-O", "radicals_formed": "O=[N+][O-] + [O]CC(O)Cc1ccccc1", "bond_dissociation_enthalpy_ev": 1.755}
{"bond": "C-C", "radicals_formed": "O=[N+]([O-])OC[CH]O + [CH2]c1ccccc1 (benzyl radical)", "bond_dissociation_enthalpy_ev": 3.174}
{"bond": "C-O", "radicals_formed": "[O][N+](=O)[O-] + [CH2]C(O)Cc1ccccc1", "bond_dissociation_enthalpy_ev": 3.611}
{"bond": "C-C", "radicals_formed": "[CH2]O[N+](=O)[O-] + O[CH]Cc1ccccc1", "bond_dissociation_enthalpy_ev": 3.778}
{"bond": "C-H", "radicals_formed": "O=[N+]([O-])OCC(O)[CH]c1ccccc1 + [H] (hydrogen atom)", "bond_dissociation_enthalpy_ev": 3.945}
{"bond": "C-H", "radicals_formed": "O=[N+]([O-])OC[C](O)Cc1ccccc1 + [H] (hydrogen atom)", "bond_dissociation_enthalpy_ev": 4.006}
{"bond": "C-O", "radicals_formed": "O=[N+]([O-])OC[CH]Cc1ccccc1 + [OH] (hydroxyl radical)", "bond_dissociation_enthalpy_ev": 4.148}
{"bond": "C-C", "radicals_formed": "[CH2]C(O)CO[N+](=O)[O-] + [c]1ccccc1 (phenyl radical)", "bond_dissociation_enthalpy_ev": 4.521}
{"bond": "O-H", "radicals_formed": "[O]C(CO[N+](=O)[O-])Cc1ccccc1 + [H] (hydrogen atom)", "bond_dissociation_enthalpy_ev": 4.652}
{"bond": "C-H", "radicals_formed": "O=[N+]([O-])OCC(O)Cc1[c]cccc1 + [H] (hydrogen atom)", "bond_dissociation_enthalpy_ev": 4.875}
{"bond": "C-H", "radicals_formed": "O=[N+]([O-])OCC(O)Cc1c[c]ccc1 + [H] (hydrogen atom)", "bond_dissociation_enthalpy_ev": 4.882}
{"bond": "C-H", "radicals_formed": "O=[N+]([O-])OCC(O)Cc1cc[c]cc1 + [H] (hydrogen atom)", "bond_dissociation_enthalpy_ev": 4.897}